Calculated proton affinities (gas phase, 298.15 K, from a machine-learned potential, ±2 kJ/mol):

O=P(O)(O)C1CCCC1

ion formed: atom | proton affinity (kJ/mol)
OP(O)(=[OH+])C1CCCC1: O | 876.8
O=P(O)([OH2+])C1CCCC1: O | 741.3

O=P(O)(O)C1CCCC1c1ccccc1

OP(O)(=[OH+])C1CCCC1c1ccccc1: O | 908.3
O=P(O)([OH2+])C1CCCC1c1ccccc1: O | 786.6